Calculated reaction enthalpies from bond strengths (isolated molecules, 298.15 K, bond dissociation enthalpies in kcal/mol, ±0.5 kcal/mol)

CC(Cl)CCl + hydrogen bromide, Br → ClCC(Cl)Br + methane, C
Broken: C-C in CC(Cl)CCl 88.8, Br-H in hydrogen bromide, Br 87.2
Formed: C-Br in ClCC(Cl)Br 63.1, C-H in methane, C 104.7
ΔH = 176.0 - 167.8 = 8.2 kcal/mol

N#CC(O)(Cc1ccc(F)cc1)B(O)O + hydrogen sulfide, S → Fc1ccc(S)cc1 + CC(O)(C#N)B(O)O
Broken: C-C in N#CC(O)(Cc1ccc(F)cc1)B(O)O 105.8, S-H in hydrogen sulfide, S 90.9
Formed: C-S in Fc1ccc(S)cc1 87.6, C-H in CC(O)(C#N)B(O)O 102.3
ΔH = 196.7 - 189.9 = 6.8 kcal/mol